Computed isomers (isolated molecules, 298.15 K, machine-learned potential, ±0.5 kcal/mol)

**C14H12N2**

isomer: enthalpy above the lowest of these (kcal/mol)
N#Cc1ccc(CCc2ccncc2)cc1: 0.0
C=C(/C=C/c1ccncc1)c1ccncc1: 22.1
Nc1ccc(CC#Cc2ccncc2)cc1: 32.4
N#CC[C@@H]1C[C@@H]1/C=C/c1ccc(C#N)cc1: 33.7
N#CC/C(=C\c1ccc(C#N)cc1)C1CC1: 35.1
C#C/C=C\N[C@@H](C=C)c1ccc(C#N)cc1: 65.5

**C5H9ClO3**

O=C(O)CCC[C@@H](O)Cl: 0.0
O=C(O)C[C@@H](Cl)CCO: 3.9
CO[C@@H](Cl)CCC(=O)O: 9.1
COC(=O)C[C@@H](O)CCl: 11.4
CC(=O)C[C@@H](O)[C@@H](O)Cl: 14.9
O=C(CCCl)OCCO: 15.2
O=C(CCO)C[C@@H](O)Cl: 18.4
O=C[C@@H](O)[C@H](O)CCCl: 25.4
COCC(=O)OCCCl: 28.8
CO[C@@](O)(C=O)CCCl: 30.6
COC[C@@H](O)C(=O)CCl: 36.6
O=C(CCCCCl)OO: 63.0

**C8H7ClFNO**

CC(=O)Nc1cc(F)cc(Cl)c1: 0.0
O=C(N[C@@H](F)Cl)c1ccccc1: 0.3
O=C(NCF)c1cccc(Cl)c1: 1.0
O=C(CCl)Nc1cccc(F)c1: 1.6
O=C(NCCl)c1cccc(F)c1: 2.2
CC(=O)Nc1ccc(F)c(Cl)c1: 2.9
O=C(CF)Nc1cccc(Cl)c1: 3.0
O/N=C(\F)Cc1ccc(Cl)cc1: 45.9
O/N=C(\CCl)c1ccc(F)cc1: 47.1
O/N=C(\CF)c1ccc(Cl)cc1: 50.0
O=N[C@@H](Cl)Cc1ccc(F)cc1: 64.1
O=N[C@@H](CCl)c1ccc(F)cc1: 64.5